**Computed molecules in contact (gas phase, best geometry found, against the relaxed molecules far apart, from a machine-learned potential, ±0.4 kJ/mol)**

pair: interaction energy (kJ/mol); closest contact
C#CNC(C)=O with c1cnc[nH]1: -36; H···N 1.91 Å

20
C#CNC(C)=O and c1cnc[nH]1, interaction energy -36 kJ/mol
C 2.0199 -1.4508 2.3250
C 1.8190 -1.0325 1.2131
N 1.5553 -0.5536 -0.0183
C 2.5233 -0.4757 -1.0000
C 2.0048 0.0470 -2.3156
O 3.6692 -0.8198 -0.8234
H 2.2212 -1.8361 3.2918
H 0.6049 -0.2253 -0.2034
H 1.7731 -0.8024 -2.9572
H 2.7866 0.6301 -2.7918
H 1.1060 0.6480 -2.1952
C -3.3520 0.9502 0.2810
C -2.3496 0.7430 -0.6209
N -1.2027 0.3417 0.0274
C -1.5118 0.3073 1.3046
N -2.8007 0.6679 1.5079
H -4.3728 1.2623 0.1681
H -2.3827 0.8561 -1.6892
H -0.8441 0.0275 2.1012
H -3.2667 0.7151 2.3948